Geometry, calculated (gas phase, Å, at the energy minimum)

34
C13H17FO2Si
C 0.159 -2.342 1.460
C 0.501 1.957 1.603
C -0.808 -0.629 2.635
H 1.523 3.843 1.862
O -0.290 -1.877 2.748
F 0.063 5.293 0.309
C -0.143 3.985 0.531
H 2.524 -2.672 -1.203
H -1.860 3.928 -0.735
H -1.696 -0.489 0.736
C -0.737 -0.189 1.175
C -1.207 3.361 -0.090
C 0.380 -1.089 0.623
H -1.769 -2.506 -1.354
H -1.945 -0.792 -1.735
H -2.236 1.500 -0.330
C -1.303 -1.663 -1.868
C 0.715 3.311 1.383
O -1.241 -0.025 3.571
C -1.405 2.003 0.146
C 1.137 0.188 -2.046
C 1.519 -2.817 -1.602
H 1.157 1.422 2.278
H 0.513 1.061 -1.853
H 2.136 0.402 -1.664
H 1.336 -0.647 0.929
C -0.553 1.286 0.981
H 1.214 0.059 -3.127
H 1.060 -2.927 1.621
H 1.115 -3.733 -1.170
Si 0.430 -1.341 -1.247
H -0.619 -2.989 1.046
H -1.286 -1.897 -2.933
H 1.613 -2.974 -2.678
SMILES: C[Si](C)(C)[C@@H]1COC(=O)[C@H]1c1ccc(F)cc1